**Isomers (computed, gas phase, 298.15 K)**

C10H20N2S (±0.6 kcal/mol):

| isomer | relative enthalpy (kcal/mol) |
| --- | --- |
| CC[C@@H]1CNC[C@H]2CCS[C@@]12NC | 0.0 |
| CN[C@@H]1C[C@@H]2CCCSC[C@H]2CN1 | 1.2 |
| C1CC[C@@H]2NCCCSC[C@@H]2NC1 | 9.2 |
| C1CCC(SCN2CCCN2)CC1 | 19.7 |

C12H18N4O2 (±0.3 kcal/mol):

| isomer | relative enthalpy (kcal/mol) |
| --- | --- |
| O=C(N[C@@H]1CC[C@H]2CCOC[C@@H]2C1)c1nnc[nH]1 | 0.0 |
| O=C(N[C@@H]1CC[C@@H]2CCOC[C@H]2C1)c1nnc[nH]1 | 0.6 |
| O=C(N[C@@H]1CC[C@H]2CCOC[C@H]2C1)c1nnc[nH]1 | 6.5 |
| O=C(N[C@@H]1CC[C@@H]2CCOC[C@@H]2C1)c1nnc[nH]1 | 8.0 |

C6H12FNO2S (±0.2 kcal/mol):

| isomer | relative enthalpy (kcal/mol) |
| --- | --- |
| CO/C(CCF)=N/C[S@@](C)=O | 0.0 |
| CO/C(CCF)=N\C[S@@](C)=O | 3.9 |

C18H26S (±0.3 kcal/mol):

| isomer | relative enthalpy (kcal/mol) |
| --- | --- |
| c1ccc(CS[C@@]23CCCCC[C@H]2CCCC3)cc1 | 0.0 |
| c1ccc(CS[C@@]23CCCCC[C@@H]2CCCC3)cc1 | 1.8 |

C12H14O2 (±0.2 kcal/mol):

| isomer | relative enthalpy (kcal/mol) |
| --- | --- |
| C=C(/C=C/c1ccc(OC)cc1)OC | 0.0 |
| C=C(/C=C\c1ccc(OC)cc1)OC | 5.6 |

C3H4Cl2O (±0.16 kcal/mol):

| isomer | relative enthalpy (kcal/mol) |
| --- | --- |
| ClC[C@@H]1O[C@@H]1Cl | 0.0 |
| ClC[C@@H]1O[C@H]1Cl | 0.2 |

C8H9F2N3O3S (±0.7 kcal/mol):

| isomer | relative enthalpy (kcal/mol) |
| --- | --- |
| NC(=O)c1cc(C(F)F)c(N)cc1S(N)(=O)=O | 0.0 |
| Cc1c(S(N)(=O)=O)cnc(C(F)F)c1C(N)=O | 12.3 |

C8H13NO (±0.2 kcal/mol):

| isomer | relative enthalpy (kcal/mol) |
| --- | --- |
| C=CC[C@@H]1C[C@H]1NC(C)=O | 0.0 |
| C=CC[C@@H]1C[C@@H]1NC(C)=O | 0.5 |